Enthalpies of isomers (calculated, isolated molecules, 298.15 K, machine-learned potential, ±1.5 kJ/mol)

C7H13BO5S2:

isomer: ΔH relative to the lowest isomer listed (kJ/mol)
C=C(B(O)O)[C@H]1O[C@@H](S(C)(=O)=O)CCS1: 0
C=C(B(O)O)[C@H]1O[C@H](S(C)(=O)=O)CCS1: 4

C7H10O4:

CCC(=O)C(=O)CCC(=O)O: 0
C=C[C@H](CC(=O)O)OC(C)=O: 12
CC(=O)[C@H]1C[C@@H](CO)C(=O)O1: 29
O=C(O)CC(=O)OC1CCC1: 37
CCC(=O)C(=O)CC(=O)OC: 53
O=C(O)/C=C/C(=O)CCCO: 65
CC(=O)CO/C=C/CC(=O)O: 91
O=C(O)CCC(=O)C[C@H]1CO1: 106
COC(=O)CC(=C=O)CCO: 127
COCC(=O)C(=O)CC(C)=O: 148
C=CCOC(=O)OC[C@H]1CO1: 218
COC(=O)CO/C=C/[C@H]1CO1: 265